Tautomers, computed (isolated molecules, 298.15 K, ±0.4 kcal/mol)

| tautomer A | tautomer B | ΔH (A to B) (kcal/mol) | ΔG (A to B) (kcal/mol) | B at equilibrium (%) |
| --- | --- | --- | --- | --- |
| CONC(N)=S | CONC(=N)S | 13.3 | 12.9 | <1 |
| CONC(N)=S | CON=C(N)S | 4.6 | 4.2 | <1 |
| CS(=O)(=O)NCC(=O)O | CS(=O)(=O)NC=C(O)O | 18.9 | 19.4 | <1 |
| O=Cc1ccc(O)nn1 | O=CC1C=CC(=O)N=N1 | 33.7 | 32.8 | <1 |
| O=Cc1ccc(O)nn1 | O=Cc1ccc(=O)[nH]n1 | -6.1 | -6.1 | >99 |
| O=Cc1ccc(O)nn1 | O=C1C=CC(=CO)N=N1 | 22.2 | 22.1 | <1 |